**Conformers, computed (gas phase, atoms numbered as in the SMILES, hydrogens last, ±0.004 eV)**

Clc1ccc(/C=C\c2cccc(Cl)c2)cc1:

{"conformer": "1", "shape": "C4-C5-C6-C7 -40°; C6-C7-C8-C9 142°", "delta_e_ev": 0.000}
{"conformer": "2", "shape": "C4-C5-C6-C7 143°; C6-C7-C8-C9 -42°", "delta_e_ev": 0.002}

Clc1cccc(/C=C/Br)c1:

{"conformer": "1", "shape": "C5-C6-C7-C8 166°", "delta_e_ev": 0.000}
{"conformer": "2", "shape": "C5-C6-C7-C8 0°", "delta_e_ev": 0.003}

16
Clc1cccc(/C=C/Br)c1 conformer 1, 0.000 eV
Cl 2.35 1.81 1.97
C 1.28 0.59 1.34
C 1.12 -0.59 2.05
C 0.27 -1.56 1.52
C -0.40 -1.34 0.33
C -0.24 -0.14 -0.37
C -0.99 0.05 -1.61
C -1.16 1.22 -2.23
Br -2.15 1.38 -3.82
C 0.62 0.83 0.15
H 1.65 -0.75 2.97
H 0.13 -2.49 2.06
H -1.06 -2.10 -0.07
H -1.46 -0.83 -2.03
H -0.76 2.16 -1.88
H 0.80 1.76 -0.38

16
Clc1cccc(/C=C/Br)c1 conformer 2, 0.003 eV
Cl 0.48 2.91 -2.40
C -0.05 1.52 -1.51
C -1.22 0.88 -1.88
C -1.62 -0.23 -1.15
C -0.87 -0.69 -0.07
C 0.31 -0.04 0.30
C 1.15 -0.46 1.42
C 0.90 -1.50 2.22
Br 2.04 -1.97 3.63
C 0.71 1.08 -0.44
H -1.79 1.24 -2.72
H -2.53 -0.75 -1.42
H -1.21 -1.56 0.47
H 2.04 0.12 1.60
H 0.05 -2.16 2.13
H 1.62 1.60 -0.17

FC(F)(F)/C=C\c1cccc(C(F)(F)F)c1:

{"conformer": "1", "shape": "F1-C2-C5-C6 -155°; C5-C6-C7-C8 -37°; C10-C11-C12-F13 148°", "delta_e_ev": 0.000}
{"conformer": "2", "shape": "F1-C2-C5-C6 -156°; C5-C6-C7-C8 144°; C10-C11-C12-F13 -97°", "delta_e_ev": 0.009}

FC(F)(F)/C=C\c1cccc([C@H]2CO2)c1:

{"conformer": "1", "shape": "F1-C2-C5-C6 36°; C5-C6-C7-C8 -145°; C10-C11-C12-C13 134°", "delta_e_ev": 0.000}
{"conformer": "2", "shape": "F1-C2-C5-C6 -160°; C5-C6-C7-C8 152°; C10-C11-C12-C13 -49°", "delta_e_ev": 0.004}
{"conformer": "3", "shape": "F1-C2-C5-C6 -156°; C5-C6-C7-C8 -36°; C10-C11-C12-C13 130°", "delta_e_ev": 0.006}
{"conformer": "4", "shape": "F1-C2-C5-C6 -84°; C5-C6-C7-C8 35°; C10-C11-C12-C13 -47°", "delta_e_ev": 0.015}
{"conformer": "5", "shape": "F1-C2-C5-C6 -83°; C5-C6-C7-C8 32°; C10-C11-C12-C13 126°", "delta_e_ev": 0.016}

FC(F)(F)/C=C/c1cccc(OC(F)(F)F)c1:

{"conformer": "1", "shape": "F1-C2-C5-C6 -121°; C5-C6-C7-C8 167°; C10-C11-O12-C13 174°; C11-O12-C13-F14 -178°", "delta_e_ev": 0.000}
{"conformer": "2", "shape": "F1-C2-C5-C6 -122°; C5-C6-C7-C8 -173°; C10-C11-O12-C13 -1°; C11-O12-C13-F14 -180°", "delta_e_ev": 0.003}
{"conformer": "3", "shape": "F1-C2-C5-C6 0°; C5-C6-C7-C8 9°; C10-C11-O12-C13 -2°; C11-O12-C13-F14 -60°", "delta_e_ev": 0.004}
{"conformer": "4", "shape": "F1-C2-C5-C6 -120°; C5-C6-C7-C8 -10°; C10-C11-O12-C13 -172°; C11-O12-C13-F14 -65°", "delta_e_ev": 0.008}
{"conformer": "5", "shape": "F1-C2-C5-C6 119°; C5-C6-C7-C8 -17°; C10-C11-O12-C13 -178°; C11-O12-C13-F14 -61°", "delta_e_ev": 0.009}

FC(F)(F)/C=C\c1cccc(S)c1:

{"conformer": "1", "shape": "F1-C2-C5-C6 157°; C5-C6-C7-C8 -146°; C10-C11-S12-H19 171°", "delta_e_ev": 0.000}
{"conformer": "2", "shape": "F1-C2-C5-C6 -37°; C5-C6-C7-C8 -36°; C10-C11-S12-H19 -7°", "delta_e_ev": 0.011}
{"conformer": "3", "shape": "F1-C2-C5-C6 -36°; C5-C6-C7-C8 145°; C10-C11-S12-H19 3°", "delta_e_ev": 0.013}
{"conformer": "4", "shape": "F1-C2-C5-C6 -38°; C5-C6-C7-C8 -36°; C10-C11-S12-H19 176°", "delta_e_ev": 0.013}